# Electron affinities of radicals, computed (isolated molecules, 298.15 K, ±0.6 kcal/mol)

| radical | anion | electron affinity (kcal/mol) |
| --- | --- | --- |
| [NH]c1ccc(CC(O)(O)CC(=O)O)cc1 | [NH-]c1ccc(CC(O)(O)CC(=O)O)cc1 | 45.9 |
| [NH]c1ccc(CC(O)(O)C(F)(F)F)cc1 | [NH-]c1ccc(CC(O)(O)C(F)(F)F)cc1 | 48.0 |
| [NH]c1ccc(CC(O)(O)C(=O)O)cc1 | [NH-]c1ccc(CC(O)(O)C(=O)O)cc1 | 48.1 |
| Nc1ccc(CC(O)(O)[CH]C(=O)O)cc1 | Nc1ccc(CC(O)(O)[CH-]C(=O)O)cc1 | 58.0 |
| O=C(O)[CH]CC(O)(O)c1ccncc1 | O=C(O)[CH-]CC(O)(O)c1ccncc1 | 63.3 |
| [O]C(O)([SiH3])Cc1ccc([N+](=O)[O-])cc1 | O=[N+]([O-])c1ccc(CC([O-])(O)[SiH3])cc1 | 64.6 |
| O=C(O)[CH]CC(O)(O)c1ccc([N+](=O)[O-])cc1 | O=C(O)[CH-]CC(O)(O)c1ccc([N+](=O)[O-])cc1 | 66.9 |
| [O]C(O)(CBr)B(O)O | [O-]C(O)(CBr)B(O)O | 71.1 |
| Nc1ccc(CC([O])(O)C(F)(F)F)cc1 | Nc1ccc(CC([O-])(O)C(F)(F)F)cc1 | 76.3 |
| [O]C(O)(CCl)c1ccc([N+](=O)[O-])cc1 | O=[N+]([O-])c1ccc(C([O-])(O)CCl)cc1 | 83.6 |
| [O]B(O)C(O)(O)CBr | [O-]B(O)C(O)(O)CBr | 88.8 |
| Nc1ccc(CC(O)(O)CC([O])=O)cc1 | Nc1ccc(CC(O)(O)CC(=O)[O-])cc1 | 94.2 |
| Nc1ccc(CC(O)(O)C([O])=O)cc1 | Nc1ccc(CC(O)(O)C(=O)[O-])cc1 | 97.0 |
| [O]C(=O)CCC(O)(O)c1ccncc1 | O=C([O-])CCC(O)(O)c1ccncc1 | 98.7 |
| [O]C(=O)CCC(O)(O)c1ccc([N+](=O)[O-])cc1 | O=C([O-])CCC(O)(O)c1ccc([N+](=O)[O-])cc1 | 102.1 |